Tautomeric equilibria, calculated (gas phase, 298.15 K, ±0.7 kcal/mol)

tautomer A	tautomer B	ΔH (A to B) (kcal/mol)	ΔG (A to B) (kcal/mol)
CC(=O)N=CCc1cccc(N(C)C)c1	CC(=O)NC=Cc1cccc(N(C)C)c1	-9.0	-8.9
C=C(O)NC=Cc1cccc(N(C)C)c1	CC(=O)NC=Cc1cccc(N(C)C)c1	-24.4	-24.6
C=C(O)N=CCc1cccc(N(C)C)c1	CC(=O)NC=Cc1cccc(N(C)C)c1	-24.2	-24.9
CC(O)=NC=Cc1cccc(N(C)C)c1	CC(=O)NC=Cc1cccc(N(C)C)c1	-11.9	-11.7
CC(O)=Nc1cccc(C=CCF)c1	CC(=O)Nc1cccc(C=CCF)c1	-10.7	-11.2
C=C(O)Nc1cccc(C=CCF)c1	CC(=O)Nc1cccc(C=CCF)c1	-24.5	-25.0
C=C(O)Nc1cccc(C=CN(C)C)c1	CC(=O)Nc1cccc(C=CN(C)C)c1	-24.6	-25.3
CC(O)=Nc1cccc(C=CN(C)C)c1	CC(=O)Nc1cccc(C=CN(C)C)c1	-10.7	-11.4